Enthalpies of homolysis of C=CC(OCC=CC1CO1)C(=O)O, computed (isolated molecules, 298.15 K, from a machine-learned potential, ±0.6 kcal/mol)

{"bond": "C-C", "radicals_formed": "vinyl radical ([CH]=C) + O=C(O)[CH]OCC=CC1CO1", "enthalpy_of_homolysis_kcal_per_mol": 90.0}
{"bond": "C-O", "radicals_formed": "C=C[CH]C(=O)O + [O]CC=CC1CO1", "enthalpy_of_homolysis_kcal_per_mol": 65.5}
{"bond": "C-O", "radicals_formed": "C=CC([O])C(=O)O + [CH2]C=CC1CO1", "enthalpy_of_homolysis_kcal_per_mol": 70.9}
{"bond": "C-C", "radicals_formed": "[CH2]OC(C=C)C(=O)O + [CH]=CC1CO1", "enthalpy_of_homolysis_kcal_per_mol": 100.2}
{"bond": "C-C", "radicals_formed": "[CH]=CCOC(C=C)C(=O)O + [CH]1CO1", "enthalpy_of_homolysis_kcal_per_mol": 108.5}
{"bond": "C-C", "radicals_formed": "C=C[CH]OCC=CC1CO1 + O=[C]O", "enthalpy_of_homolysis_kcal_per_mol": 71.9}
{"bond": "C-O", "radicals_formed": "C=CC([C]=O)OCC=CC1CO1 + hydroxyl radical ([OH])", "enthalpy_of_homolysis_kcal_per_mol": 107.8}
{"bond": "C-H", "radicals_formed": "[CH]=CC(OCC=CC1CO1)C(=O)O + hydrogen atom ([H])", "enthalpy_of_homolysis_kcal_per_mol": 112.2}
{"bond": "C-H", "radicals_formed": "C=[C]C(OCC=CC1CO1)C(=O)O + hydrogen atom ([H])", "enthalpy_of_homolysis_kcal_per_mol": 111.0}
{"bond": "C-H", "radicals_formed": "C=C[C](OCC=CC1CO1)C(=O)O + hydrogen atom ([H])", "enthalpy_of_homolysis_kcal_per_mol": 76.7}
{"bond": "C-H", "radicals_formed": "C=CC(O[CH]C=CC1CO1)C(=O)O + hydrogen atom ([H])", "enthalpy_of_homolysis_kcal_per_mol": 81.4}
{"bond": "C-H", "radicals_formed": "C=CC(OC[C]=CC1CO1)C(=O)O + hydrogen atom ([H])", "enthalpy_of_homolysis_kcal_per_mol": 110.1}
{"bond": "C-H", "radicals_formed": "C=CC(OCC=[C]C1CO1)C(=O)O + hydrogen atom ([H])", "enthalpy_of_homolysis_kcal_per_mol": 109.7}
{"bond": "C-H", "radicals_formed": "C=CC(OCC=C[C]1CO1)C(=O)O + hydrogen atom ([H])", "enthalpy_of_homolysis_kcal_per_mol": 93.1}
{"bond": "C-H", "radicals_formed": "C=CC(OCC=CC1[CH]O1)C(=O)O + hydrogen atom ([H])", "enthalpy_of_homolysis_kcal_per_mol": 103.5}
{"bond": "O-H", "radicals_formed": "C=CC(OCC=CC1CO1)C([O])=O + hydrogen atom ([H])", "enthalpy_of_homolysis_kcal_per_mol": 110.0}